(KBr)4 clusters by shape (machine-learned potential, ±0.4 kcal/mol), computed

| shape | neighbours per atom | length × width × height (Å) | energy above the lowest (kcal/mol) |
| --- | --- | --- | --- |
| flat sheet | 2.5 | 9.3 × 3.3 × 0.0 | 18.7 |
| cube | 3.0 | 3.4 × 3.3 × 3.3 | 0.0 |
| flat ring | 2.0 | 7.3 × 7.2 × 0.0 | 27.4 |

Lowest (Å):
K (3.09, 3.15, 2.67); Br (0.94, 3.33, 4.92); Br (1.06, 3.80, 0.40); K (-1.12, 3.77, 2.63); Br (2.79, 0.07, 2.35); K (0.49, 0.29, 4.44); K (0.61, 0.72, 0.22); Br (-1.72, 0.73, 2.29)

(KBr)6 clusters by shape (from a machine-learned potential, ±1.7 kJ/mol)

| shape | neighbours per atom | length × width × height (Å) | energy above the lowest (kJ/mol) |
| --- | --- | --- | --- |
| flat ring | 2.0 | 11.5 × 11.2 × 0.0 | 231 |
| flat sheet | 2.7 | 15.5 × 3.5 × 0.1 | 131 |
| block of 2 × 2 × 3 atoms | 3.3 | 6.3 × 3.4 × 3.3 | 0 |
| six-sided drum | 3.0 | 6.3 × 5.5 × 3.3 | 28 |

Lowest (Å):
K 0.144 0.140 0.192
Br -0.031 -0.035 3.302
K 0.156 0.157 6.411
Br 0.029 3.235 0.128
K 0.055 3.210 3.290
Br 0.029 3.253 6.452
Br 3.238 -0.001 0.134
K 3.215 0.038 3.296
Br 3.250 0.022 6.458
K 3.124 3.094 0.180
Br 3.299 3.283 3.289
K 3.124 3.117 6.398

(NaI)4 clusters by shape (±0.4 kcal/mol)

shape,neighbours per atom,length × width × height (Å),energy above the lowest (kcal/mol)
cube,3.0,3.5 × 3.5 × 3.4,0.0
flat ring,2.0,6.7 × 6.6 × 0.0,23.3
flat sheet,2.5,8.8 × 3.7 × 0.1,18.0

Lowest (Å):
8
Na4I4
Na      0.226      0.228      0.237
I      -0.089     -0.068      3.223
I      -0.089      3.207     -0.099
Na      0.233      2.907      2.878
I       3.206     -0.090     -0.084
Na      2.890      0.249      2.897
Na      2.894      2.891      0.220
I       3.213      3.232      3.197

(RbCl)4 clusters by shape (±0.4 kcal/mol)

shape       neighbours per atom  length × width × height (Å)  energy above the lowest (kcal/mol)
flat sheet  2.5                  9.2 × 3.2 × 0.1              19.2
flat ring   2.0                  7.3 × 7.2 × 0.0              28.4
cube        3.0                  3.2 × 3.2 × 3.1              0.0

Lowest (Å):
Cl (1.28, 1.24, 2.90); Cl (3.74, -0.47, -0.32); Rb (2.56, 2.32, 0.30); Cl (-0.00, 1.60, -1.28); Rb (-1.27, 0.50, 1.31); Cl (-0.11, -2.31, 0.70); Rb (2.44, -1.56, 2.27); Rb (1.17, -1.19, -1.88)